Computed conformers (gas phase, atoms numbered as in the SMILES, hydrogens last, ±0.1 kcal/mol):

COC(=O)CC(=N)OCCCO

conformer	shape	relative energy (kcal/mol)
1	C1-O2-C3-O4 -1°; O2-C3-C5-C6 -43°; C3-C5-C6-N7 120°; C5-C6-O8-C9 173°; C6-O8-C9-C10 100°; hydrogen bond O12-H···N7 1.97 Å	0.00
2	C1-O2-C3-O4 1°; O2-C3-C5-C6 -149°; C3-C5-C6-N7 -14°; C5-C6-O8-C9 178°; C6-O8-C9-C10 77°; hydrogen bond N7-H···O4 2.06 Å; hydrogen bond O12-H···N7 1.98 Å	1.30
3	C1-O2-C3-O4 0°; O2-C3-C5-C6 -179°; C3-C5-C6-N7 -2°; C5-C6-O8-C9 180°; C6-O8-C9-C10 -81°; hydrogen bond N7-H···O4 2.05 Å	2.95
4	C1-O2-C3-O4 0°; O2-C3-C5-C6 179°; C3-C5-C6-N7 0°; C5-C6-O8-C9 179°; C6-O8-C9-C10 180°; hydrogen bond N7-H···O4 2.06 Å	3.12
5	C1-O2-C3-O4 0°; O2-C3-C5-C6 -177°; C3-C5-C6-N7 -2°; C5-C6-O8-C9 -180°; C6-O8-C9-C10 -81°; hydrogen bond N7-H···O4 2.05 Å	3.26

OCc1ccc(S)[nH]1

conformer	shape	relative energy (kcal/mol)
1	H9-O1-C2-C3 56°; O1-C2-C3-C4 -125°; C5-C6-S7-H14 -98°	0.00
2	H9-O1-C2-C3 -170°; O1-C2-C3-C4 -147°; C5-C6-S7-H14 93°	1.12
3	H9-O1-C2-C3 56°; O1-C2-C3-C4 -127°; C5-C6-S7-H14 1°	3.03
4	H9-O1-C2-C3 -40°; O1-C2-C3-C4 -57°; C5-C6-S7-H14 1°	5.50

O=[N+]([O-])c1ccc([C@H]2C[C@H]2[C@H]2CO2)cc1

conformer	shape	relative energy (kcal/mol)
1	O1-N2-C4-C5 -176°; C6-C7-C8-C9 -144°; C9-C10-C11-C12 -53°	0.00
2	O1-N2-C4-C5 0°; C6-C7-C8-C9 -146°; C9-C10-C11-C12 -170°	0.56
3	O1-N2-C4-C5 0°; C6-C7-C8-C9 36°; C9-C10-C11-C12 57°	2.12
4	O1-N2-C4-C5 -178°; C6-C7-C8-C9 -168°; C9-C10-C11-C12 88°	2.72

O=[N+]([O-])c1ccc([C@H]2C[C@H]2[C@@H]2CO2)cc1

conformer	shape	relative energy (kcal/mol)
1	O1-N2-C4-C5 179°; C6-C7-C8-C9 46°; C9-C10-C11-C12 -129°	0.00
2	O1-N2-C4-C5 -179°; C6-C7-C8-C9 -149°; C9-C10-C11-C12 6°	1.39
3	O1-N2-C4-C5 -179°; C6-C7-C8-C9 35°; C9-C10-C11-C12 8°	1.41
4	O1-N2-C4-C5 -179°; C6-C7-C8-C9 4°; C9-C10-C11-C12 108°	1.61

O=[N+]([O-])c1ccc([C@H]2C[C@@H]2[C@@H]2CO2)cc1

conformer	shape	relative energy (kcal/mol)
1	O1-N2-C4-C5 179°; C6-C7-C8-C9 -141°; C9-C10-C11-C12 45°	0.00
2	O1-N2-C4-C5 0°; C6-C7-C8-C9 46°; C9-C10-C11-C12 167°	1.13
3	O1-N2-C4-C5 0°; C6-C7-C8-C9 41°; C9-C10-C11-C12 -59°	1.16

CC(=O)[C@@H]1CC[C@@H](C(C)=O)CC1

conformer	shape	relative energy (kcal/mol)
1	C1-C2-C4-C5 -85°; C6-C7-C8-C9 -152°; C2 on C4 equatorial; C8 on C7 equatorial	0.00
2	C1-C2-C4-C5 -88°; C6-C7-C8-C9 -89°; C2 on C4 equatorial; C8 on C7 equatorial	0.22
3	C1-C2-C4-C5 -71°; C6-C7-C8-C9 44°; C2 on C4 equatorial; C8 on C7 equatorial	1.44
4	C1-C2-C4-C5 -85°; C6-C7-C8-C9 -161°	4.88